Conformers of O=S(=O)(c1ccc(F)cc1)[C@@H]1CCC[C@H]2CSCO[C@H]21 (calculated, isolated molecules, atoms numbered as in the SMILES, hydrogens last, ±0.4 kJ/mol)

conformer	shape	ΔE (kJ/mol)
1	O1-S2-C4-C5 -15°; O1-S2-C11-C12 54°; S2 on C11 axial; C16 on C15 equatorial; O19 on C20 axial; C14 on C15 axial; C11 on C20 equatorial	0.00
2	O1-S2-C4-C5 146°; O1-S2-C11-C12 -54°; S2 on C11 axial; C16 on C15 equatorial; O19 on C20 axial; C14 on C15 axial; C11 on C20 equatorial	0.65
3	O1-S2-C4-C5 156°; O1-S2-C11-C12 -176°; S2 on C11 axial; C16 on C15 equatorial; O19 on C20 axial; C14 on C15 axial; C11 on C20 equatorial	9.64
4	O1-S2-C4-C5 10°; O1-S2-C11-C12 74°	12.24
5	O1-S2-C4-C5 35°; O1-S2-C11-C12 -171°	12.69